## Enthalpies of isomers (calculated, gas phase, 298.15 K, from a machine-learned potential, ±1.3 kJ/mol)

### C15H24N2O4S

{"isomer": "C#C[C@H]1N[C@]23COC[C@H](OCC)[C@]2(NC)C[C@@H](OC)O[C@@H]3S1", "relative_enthalpy_kj_per_mol": 0}
{"isomer": "C#C[C@H]1N[C@]23COC[C@H](OCC)[C@@]2(NC)C[C@H](OC)O[C@@H]3S1", "relative_enthalpy_kj_per_mol": 22}
{"isomer": "C#C[C@H]1N[C@@]23COC[C@H](OCC)[C@]2(NC)C[C@@H](OC)O[C@@H]3S1", "relative_enthalpy_kj_per_mol": 28}
{"isomer": "C#C[C@H]1N[C@@]23COC[C@H](OCC)[C@@]2(NC)C[C@@H](OC)O[C@@H]3S1", "relative_enthalpy_kj_per_mol": 123}

### C11H10N2O2

{"isomer": "CO[C@H]1C(=O)N[C@@H]1c1ccc(C#N)cc1", "relative_enthalpy_kj_per_mol": 0}
{"isomer": "CO[C@H]1C(=O)N[C@H]1c1ccc(C#N)cc1", "relative_enthalpy_kj_per_mol": 3}

### C6H7N

{"isomer": "Nc1ccccc1", "relative_enthalpy_kj_per_mol": 0}
{"isomer": "C#C[C@H](C#N)CC", "relative_enthalpy_kj_per_mol": 212}
{"isomer": "C#C[C@H]1N[C@@H]1C=C", "relative_enthalpy_kj_per_mol": 350}

### C10H12BClN6O3

{"isomer": "O/N=C(\\B(O)O)c1cc(CC[C@H](Cl)c2nn[nH]n2)ccn1", "relative_enthalpy_kj_per_mol": 0}
{"isomer": "O/N=C(/B(O)O)c1cc(CC[C@H](Cl)c2nn[nH]n2)ccn1", "relative_enthalpy_kj_per_mol": 0}